Calculated conformers of C=C[C@@H](O/C=C\P(C)C)N(C)C (isolated molecules, atoms numbered as in the SMILES, hydrogens last, from a machine-learned potential, ±0.1 kcal/mol)

conformer: shape, relative energy (kcal/mol)
1: C1-C2-C3-O4 0°; C2-C3-O4-C5 -85°; C3-O4-C5-C6 163°; C5-C6-P7-C8 66°; C2-C3-N10-C11 171°, 0.00
2: C1-C2-C3-O4 3°; C2-C3-O4-C5 -87°; C3-O4-C5-C6 179°; C5-C6-P7-C8 -166°; C2-C3-N10-C11 171°, 0.24
3: C1-C2-C3-O4 2°; C2-C3-O4-C5 -83°; C3-O4-C5-C6 175°; C5-C6-P7-C8 -50°; C2-C3-N10-C11 170°, 0.91
4: C1-C2-C3-O4 125°; C2-C3-O4-C5 -73°; C3-O4-C5-C6 171°; C5-C6-P7-C8 65°; C2-C3-N10-C11 175°, 1.98
5: C1-C2-C3-O4 -8°; C2-C3-O4-C5 -174°; C3-O4-C5-C6 -172°; C5-C6-P7-C8 -70°; C2-C3-N10-C11 -56°, 2.15